Calculated bond dissociation enthalpy by substituent (gas phase, 298.15 K, ±2 kJ/mol)

| substituent | molecule | product | bond dissociation enthalpy (kJ/mol) |
| --- | --- | --- | --- |
| bromo | O=[N+]([O-])OCCCCBr | [CH2]CCO[N+](=O)[O-] + [CH2]Br | 377.2 |
| methyl | CCCCCO[N+](=O)[O-] | [CH2]C + [CH2]CCO[N+](=O)[O-] | 372.7 |
| H | CCCCO[N+](=O)[O-] | [CH3] + [CH2]CCO[N+](=O)[O-] | 376.5 |
| acetyl | CC(=O)CCCCO[N+](=O)[O-] | [CH2]C(C)=O + [CH2]CCO[N+](=O)[O-] | 359.8 |
| aminomethyl | NCCCCCO[N+](=O)[O-] | [CH2]CN + [CH2]CCO[N+](=O)[O-] | 374.6 |
| methylsulfonyl | CS(=O)(=O)CCCCO[N+](=O)[O-] | [CH2]S(C)(=O)=O + [CH2]CCO[N+](=O)[O-] | 390.8 |
| isopropyl | CC(C)CCCCO[N+](=O)[O-] | [CH2]C(C)C + [CH2]CCO[N+](=O)[O-] | 373.6 |
| acetoxy | CC(=O)OCCCCO[N+](=O)[O-] | [CH2]OC(C)=O + [CH2]CCO[N+](=O)[O-] | 376.6 |